Heats of reaction (computed, isolated molecules, 298.15 K, machine-learned potential, ±3 kJ/mol):

| reaction | reaction enthalpy (kJ/mol) | ΔG (kJ/mol) |
| --- | --- | --- |
| CC(=O)NN1CC(O)CC1=O → CC(=O)NN1C=CCC1=O + O | 42 | -7 |
| CC(=O)NN1CC(S)CC1=O + C → CC + O=CNN1CC(S)CC1=O | 40 | 39 |